Bond strengths (calculated, isolated molecules, 298.15 K, machine-learned potential, ±2 kJ/mol)

CSCC(=O)C=CCS(C)(=O)=O

bond,radicals formed,bond dissociation enthalpy (kJ/mol)
C-S,[CH2]C=CC(=O)CSC + C[S](=O)=O,228
C-S,C[S] + [CH2]C(=O)C=CCS(C)(=O)=O,282
C-S,CSCC(=O)C=CC[S](=O)=O + [CH3] (methyl radical),306
C-S,[CH3] (methyl radical) + CS(=O)(=O)CC=CC(=O)C[S],316
C-C,[CH2]SC + CS(=O)(=O)CC=C[C]=O,325
C-H,CS[CH]C(=O)C=CCS(C)(=O)=O + [H] (hydrogen atom),352
C-H,CSCC(=O)C=C[CH]S(C)(=O)=O + [H] (hydrogen atom),362
C-H,[CH2]SCC(=O)C=CCS(C)(=O)=O + [H] (hydrogen atom),396
C-C,CSC[C]=O + [CH]=CCS(C)(=O)=O,407
C-H,[CH2]S(=O)(=O)CC=CC(=O)CSC + [H] (hydrogen atom),437
C-C,[CH]=CC(=O)CSC + [CH2]S(C)(=O)=O,439
C-H,CSCC(=O)[C]=CCS(C)(=O)=O + [H] (hydrogen atom),454
C-H,CSCC(=O)C=[C]CS(C)(=O)=O + [H] (hydrogen atom),456

CSCC(=O)C=CCc1ccccc1

bond,radicals formed,bond dissociation enthalpy (kJ/mol)
C-S,C[S] + [CH2]C(=O)C=CCc1ccccc1,282
C-S,[CH3] (methyl radical) + O=C(C=CCc1ccccc1)C[S],314
C-C,[CH2]SC + O=[C]C=CCc1ccccc1,319
C-H,CSCC(=O)C=C[CH]c1ccccc1 + [H] (hydrogen atom),332
C-H,CS[CH]C(=O)C=CCc1ccccc1 + [H] (hydrogen atom),358
C-C,[CH2]C=CC(=O)CSC + [c]1ccccc1 (phenyl radical),358
C-C,[CH]=CC(=O)CSC + [CH2]c1ccccc1 (benzyl radical),377
C-H,[CH2]SCC(=O)C=CCc1ccccc1 + [H] (hydrogen atom),395
C-C,CSC[C]=O + [CH]=CCc1ccccc1,412
C-H,CSCC(=O)C=[C]Cc1ccccc1 + [H] (hydrogen atom),453
C-H,CSCC(=O)[C]=CCc1ccccc1 + [H] (hydrogen atom),455
C-H,CSCC(=O)C=CCc1c[c]ccc1 + [H] (hydrogen atom),471
C-H,CSCC(=O)C=CCc1[c]cccc1 + [H] (hydrogen atom),472
C-H,CSCC(=O)C=CCc1cc[c]cc1 + [H] (hydrogen atom),473

CSCC=CC(=O)CC#N

bond,radicals formed,bond dissociation enthalpy (kJ/mol)
C-S,C[S] + [CH2]C=CC(=O)CC#N,234
C-C,CSCC=C[C]=O + [CH2]C#N,312
C-S,[CH3] (methyl radical) + N#CCC(=O)C=CC[S],316
C-H,CS[CH]C=CC(=O)CC#N + [H] (hydrogen atom),325
C-H,CSCC=CC(=O)[CH]C#N + [H] (hydrogen atom),373
C-C,[CH2]SC + [CH]=CC(=O)CC#N,399
C-H,[CH2]SCC=CC(=O)CC#N + [H] (hydrogen atom),399
C-C,[CH]=CCSC + N#CC[C]=O,416
C-H,CSC[C]=CC(=O)CC#N + [H] (hydrogen atom),454
C-H,CSCC=[C]C(=O)CC#N + [H] (hydrogen atom),456
C-C,[CH2]C(=O)C=CCSC + [C]#N,473

CSCC=CC(=O)CC(C)(C)C

bond,radicals formed,bond dissociation enthalpy (kJ/mol)
C-S,C[S] + [CH2]C=CC(=O)CC(C)(C)C,235
C-S,[CH3] (methyl radical) + CC(C)(C)CC(=O)C=CC[S],314
C-H,CS[CH]C=CC(=O)CC(C)(C)C + [H] (hydrogen atom),328
C-C,[CH2]C(=O)C=CCSC + C[C](C)C (tert-butyl radical),337
C-C,CSCC=C[C]=O + [CH2]C(C)(C)C,347
C-C,CSCC=CC(=O)C[C](C)C + [CH3] (methyl radical),360
C-H,CSCC=CC(=O)[CH]C(C)(C)C + [H] (hydrogen atom),384
C-C,[CH2]SC + [CH]=CC(=O)CC(C)(C)C,394
C-H,[CH2]SCC=CC(=O)CC(C)(C)C + [H] (hydrogen atom),394
C-C,[CH]=CCSC + CC(C)(C)C[C]=O,399
C-H,[CH2]C(C)(C)CC(=O)C=CCSC + [H] (hydrogen atom),429
C-H,CSC[C]=CC(=O)CC(C)(C)C + [H] (hydrogen atom),452
C-H,CSCC=[C]C(=O)CC(C)(C)C + [H] (hydrogen atom),453

CSCC=CC(=O)CC(C)=O

bond,radicals formed,bond dissociation enthalpy (kJ/mol)
C-S,C[S] + [CH2]C=CC(=O)CC(C)=O,237
C-S,[CH3] (methyl radical) + CC(=O)CC(=O)C=CC[S],313
C-C,CSCC=C[C]=O + [CH2]C(C)=O,324
C-C,[CH2]C(=O)C=CCSC + C[C]=O (acetyl radical),325
C-H,CS[CH]C=CC(=O)CC(C)=O + [H] (hydrogen atom),328
C-C,CSCC=CC(=O)C[C]=O + [CH3] (methyl radical),366
C-H,CSCC=CC(=O)[CH]C(C)=O + [H] (hydrogen atom),387
C-H,[CH2]SCC=CC(=O)CC(C)=O + [H] (hydrogen atom),397
C-C,[CH2]SC + [CH]=CC(=O)CC(C)=O,397
C-H,[CH2]C(=O)CC(=O)C=CCSC + [H] (hydrogen atom),405
C-C,[CH]=CCSC + CC(=O)C[C]=O,410
C-H,CSC[C]=CC(=O)CC(C)=O + [H] (hydrogen atom),455
C-H,CSCC=[C]C(=O)CC(C)=O + [H] (hydrogen atom),470

CSCC=CC(=O)CC(F)(F)F

bond,radicals formed,bond dissociation enthalpy (kJ/mol)
C-S,C[S] + [CH2]C=CC(=O)CC(F)(F)F,235
C-S,[CH3] (methyl radical) + O=C(C=CC[S])CC(F)(F)F,316
C-H,CS[CH]C=CC(=O)CC(F)(F)F + [H] (hydrogen atom),326
C-C,CSCC=C[C]=O + [CH2]C(F)(F)F,348
C-C,[CH2]C(=O)C=CCSC + F[C](F)F,386
C-H,[CH2]SCC=CC(=O)CC(F)(F)F + [H] (hydrogen atom),396
C-C,[CH2]SC + [CH]=CC(=O)CC(F)(F)F,398
C-C,[CH]=CCSC + O=[C]CC(F)(F)F,408
C-H,CSCC=CC(=O)[CH]C(F)(F)F + [H] (hydrogen atom),414
C-H,CSC[C]=CC(=O)CC(F)(F)F + [H] (hydrogen atom),456
C-H,CSCC=[C]C(=O)CC(F)(F)F + [H] (hydrogen atom),457
C-F,CSCC=CC(=O)C[C](F)F + [F] (fluorine atom),531

CSCC=CC(=O)CC(N)=O

bond,radicals formed,bond dissociation enthalpy (kJ/mol)
C-S,C[S] + [CH2]C=CC(=O)CC(N)=O,237
C-S,[CH3] (methyl radical) + NC(=O)CC(=O)C=CC[S],313
C-H,CS[CH]C=CC(=O)CC(N)=O + [H] (hydrogen atom),325
C-C,CSCC=C[C]=O + [CH2]C(N)=O,339
C-C,[CH2]C(=O)C=CCSC + N[C]=O,345
C-H,CSCC=CC(=O)[CH]C(N)=O + [H] (hydrogen atom),382
C-H,[CH2]SCC=CC(=O)CC(N)=O + [H] (hydrogen atom),396
C-C,[CH2]SC + [CH]=CC(=O)CC(N)=O,396
C-C,[CH]=CCSC + NC(=O)C[C]=O,411
C-N,CSCC=CC(=O)C[C]=O + [NH2] (amino radical),429
C-H,CSCC=[C]C(=O)CC(N)=O + [H] (hydrogen atom),456
C-H,CSC[C]=CC(=O)CC(N)=O + [H] (hydrogen atom),456
N-H,CSCC=CC(=O)CC([NH])=O + [H] (hydrogen atom),477

CSCC=CC(=O)CC1CC1

bond,radicals formed,bond dissociation enthalpy (kJ/mol)
C-S,C[S] + [CH2]C=CC(=O)CC1CC1,237
C-S,[CH3] (methyl radical) + O=C(C=CC[S])CC1CC1,315
C-H,CS[CH]C=CC(=O)CC1CC1 + [H] (hydrogen atom),333
C-C,CSCC=C[C]=O + [CH2]C1CC1,337
C-H,CSCC=CC(=O)[CH]C1CC1 + [H] (hydrogen atom),369
C-C,[CH2]C(=O)C=CCSC + [CH]1CC1,389
C-H,[CH2]SCC=CC(=O)CC1CC1 + [H] (hydrogen atom),395
C-C,[CH2]SC + [CH]=CC(=O)CC1CC1,395
C-C,[CH]=CCSC + O=[C]CC1CC1,404
C-H,CSCC=CC(=O)C[C]1CC1 + [H] (hydrogen atom),445
C-H,CSC[C]=CC(=O)CC1CC1 + [H] (hydrogen atom),454
C-H,CSCC=CC(=O)CC1[CH]C1 + [H] (hydrogen atom),455
C-H,CSCC=[C]C(=O)CC1CC1 + [H] (hydrogen atom),457